Bonds broken and formed, calculated (isolated molecules, 298.15 K, bond dissociation enthalpies in kJ/mol, from a machine-learned potential, ±2 kJ/mol)

CCNc1nnc[nH]1 + Br (hydrogen bromide) → Brc1nnc[nH]1 + CCN (ethylamine); broken C-N in CCNc1nnc[nH]1 454.1, Br-H in Br (hydrogen bromide) 364.7; formed C-Br in Brc1nnc[nH]1 352.9, N-H in CCN (ethylamine) 416.2; ΔH 818.8 - 769.1 = 49.7 kJ/mol